## Calculated bonds broken and formed (gas phase, 298.15 K, bond dissociation enthalpies in kcal/mol, ±0.5 kcal/mol)

CNC(=O)CC=[N+]=[N-] + CCl (chloromethane) → C (methane) + [N-]=[N+]=CCC(=O)NCCl: ΔH -4.1 kcal/mol
  broken: H-C in CNC(=O)CC=[N+]=[N-] 94.0, C-Cl in CCl (chloromethane) 83.6
  formed: H-C in C (methane) 104.7, C-Cl in [N-]=[N+]=CCC(=O)NCCl 77.0